Bond strengths of C=Cc1ncc(N)cn1 (computed, isolated molecules, 298.15 K, from a machine-learned potential, ±2 kJ/mol)

bond,radicals formed,bond dissociation enthalpy (kJ/mol)
C-C,[CH]=C + Nc1cn[c]nc1,484.0
C-H,[CH]=Cc1ncc(N)cn1 + [H],470.2
C-H,C=[C]c1ncc(N)cn1 + [H],468.5
C-N,C=Cc1nc[c]cn1 + [NH2],440.3
C-H,C=Cc1n[c]c(N)cn1 + [H],439.6
N-H,C=Cc1ncc([NH])cn1 + [H],376.0